## Proton affinity by substituent (calculated, isolated molecules, 298.15 K, machine-learned potential, ±0.5 kcal/mol)

substituent: molecule | product | proton affinity (kcal/mol)
- propynyl: CC#CCC(O)C#N | CC#CCC(O)C#[NH+] | 189.3
- acetoxy: CC(=O)OCC(O)C#N | CC(=O)OCC(O)C#[NH+] | 187.9
- methoxymethyl: COCCC(O)C#N | COCCC(O)C#[NH+] | 190.0
- methoxy: COCC(O)C#N | COCC(O)C#[NH+] | 189.8
- tert-butyl: CC(C)(C)CC(O)C#N | CC(C)(C)CC(O)C#[NH+] | 189.2
- formyl: N#CC(O)CC=O | [NH+]#CC(O)CC=O | 187.9
- amino: N#CC(O)CN | [NH+]#CC(O)CN | 188.4
- dimethylphosphino: CP(C)CC(O)C#N | CP(C)CC(O)C#[NH+] | 189.0
- aminomethyl: N#CC(O)CCN | [NH+]#CC(O)CCN | 192.5
- hydroxy: N#CC(O)CO | [NH+]#CC(O)CO | 187.4
- 4-pyridyl: N#CC(O)Cc1ccncc1 | [NH+]#CC(O)Cc1ccncc1 | 185.9
- dihydroxyboryl: N#CC(O)CB(O)O | [NH+]#CC(O)CB(O)O | 191.7
- hydroxymethyl: N#CC(O)CCO | [NH+]#CC(O)CCO | 190.1
- carboxy: N#CC(O)CC(=O)O | [NH+]#CC(O)CC(=O)O | 188.0
- cyanomethyl: N#CCCC(O)C#N | N#CCCC(O)C#[NH+] | 185.7
- 4-(trifluoromethyl)phenyl: N#CC(O)Cc1ccc(C(F)(F)F)cc1 | [NH+]#CC(O)Cc1ccc(C(F)(F)F)cc1 | 185.9
- silyl: N#CC(O)C[SiH3] | [NH+]#CC(O)C[SiH3] | 186.7
- carboxymethyl: N#CC(O)CCC(=O)O | [NH+]#CC(O)CCC(=O)O | 190.1
- mercapto: N#CC(O)CS | [NH+]#CC(O)CS | 184.2
- trimethylsilyl: C[Si](C)(C)CC(O)C#N | C[Si](C)(C)CC(O)C#[NH+] | 191.0